Computed bond lengths and angles (isolated molecules, atoms numbered as in the SMILES, hydrogens last)

COc1ccc(-c2ccc(B(O)O)[nH]2)cc1:

bond: length (Å)
- C1-O2: 1.414
- O2-C3: 1.359
- C3:C4: 1.397
- C4:C5: 1.381
- C5:C6: 1.402
- C6-C7: 1.461
- C7:C8: 1.386
- C8:C9: 1.411
- C9:C10: 1.387
- C10-B11: 1.538
- B11-O12: 1.367
- B11-O13: 1.366
- C10:N14: 1.377
- C6:C15: 1.392
- C15:C16: 1.394
- C16:C3: 1.391
- N14:C7: 1.362
- C1-H17: 1.091
- C1-H18: 1.091
- C1-H19: 1.085
- C4-H20: 1.080
- C5-H21: 1.081
- C8-H22: 1.076
- C9-H23: 1.078
- O12-H24: 0.959
- O13-H25: 0.957
- N14-H26: 1.005
- C15-H27: 1.082
- C16-H28: 1.079

angle: value (degrees)
- C1-O2-C3: 116.9
- O2-C3-C4: 115.8
- O2-C3-C16: 124.6
- C4-C3-C16: 119.6
- C3-C4-C5: 120.2
- C4-C5-C6: 121.1
- C5-C6-C7: 120.3
- C5-C6-C15: 118.0
- C7-C6-C15: 121.7
- C6-C7-C8: 130.4
- C6-C7-N14: 122.5
- C8-C7-N14: 107.1
- C7-C8-C9: 107.3
- C8-C9-C10: 108.3

COc1ccc(-c2ccc(C#N)[nH]2)cc1:

bond: length (Å)
- C1-O2: 1.415
- O2-C3: 1.356
- C3:C4: 1.398
- C4:C5: 1.380
- C5:C6: 1.401
- C6-C7: 1.460
- C7:C8: 1.384
- C8:C9: 1.411
- C9:C10: 1.380
- C10-C11: 1.415
- C11#N12: 1.160
- C10:N13: 1.374
- C6:C14: 1.392
- C14:C15: 1.394
- C15:C3: 1.391
- N13:C7: 1.366
- C1-H16: 1.091
- C1-H17: 1.091
- C1-H18: 1.084
- C4-H19: 1.080
- C5-H20: 1.081
- C8-H21: 1.076
- C9-H22: 1.075
- N13-H23: 1.004
- C14-H24: 1.083
- C15-H25: 1.079

angle: value (degrees)
- C1-O2-C3: 117.0
- O2-C3-C4: 115.8
- O2-C3-C15: 124.6
- C4-C3-C15: 119.7
- C3-C4-C5: 120.2
- C4-C5-C6: 121.0
- C5-C6-C7: 120.2
- C5-C6-C14: 118.1
- C7-C6-C14: 121.6
- C6-C7-C8: 130.7
- C6-C7-N13: 122.0
- C8-C7-N13: 107.3
- C7-C8-C9: 108.0
- C8-C9-C10: 107.0

COc1ccc(-c2ccc(C(C)C)[nH]2)cc1:

bond: length (Å)
- C1-O2: 1.413
- O2-C3: 1.361
- C3:C4: 1.397
- C4:C5: 1.381
- C5:C6: 1.403
- C6-C7: 1.459
- C7:C8: 1.378
- C8:C9: 1.421
- C9:C10: 1.375
- C10-C11: 1.495
- C11-C12: 1.529
- C11-C13: 1.529
- C10:N14: 1.373
- C6:C15: 1.393
- C15:C16: 1.395
- C16:C3: 1.390
- N14:C7: 1.376
- C1-H17: 1.092
- C1-H18: 1.085
- C1-H19: 1.091
- C4-H20: 1.081
- C5-H21: 1.081
- C8-H22: 1.076
- C9-H23: 1.077
- C11-H24: 1.092
- C12-H25: 1.089
- C12-H26: 1.090
- C12-H27: 1.092
- C13-H28: 1.090
- C13-H29: 1.092
- C13-H30: 1.089
- N14-H31: 1.003
- C15-H32: 1.083
- C16-H33: 1.079

angle: value (degrees)
- C1-O2-C3: 116.8
- O2-C3-C4: 115.8
- O2-C3-C16: 124.6
- C4-C3-C16: 119.6
- C3-C4-C5: 120.3
- C4-C5-C6: 121.2
- C5-C6-C7: 120.4
- C5-C6-C15: 117.7
- C7-C6-C15: 121.9
- C6-C7-C8: 131.0
- C6-C7-N14: 122.1
- C8-C7-N14: 106.9
- C7-C8-C9: 107.6
- C8-C9-C10: 107.9

COc1ccc(-c2ccc(C(F)(F)F)[nH]2)cc1:

bond: length (Å)
- C1-O2: 1.415
- O2-C3: 1.357
- C3:C4: 1.398
- C4:C5: 1.381
- C5:C6: 1.402
- C6-C7: 1.460
- C7:C8: 1.382
- C8:C9: 1.417
- C9:C10: 1.372
- C10-C11: 1.478
- C11-F12: 1.344
- C11-F13: 1.331
- C11-F14: 1.346
- C10:N15: 1.369
- C6:C16: 1.392
- C16:C17: 1.394
- C17:C3: 1.391
- N15:C7: 1.370
- C1-H18: 1.091
- C1-H19: 1.084
- C1-H20: 1.091
- C4-H21: 1.080
- C5-H22: 1.081
- C8-H23: 1.076
- C9-H24: 1.075
- N15-H25: 1.004
- C16-H26: 1.083
- C17-H27: 1.079

angle: value (degrees)
- C1-O2-C3: 116.9
- O2-C3-C4: 115.8
- O2-C3-C17: 124.6
- C4-C3-C17: 119.6
- C3-C4-C5: 120.2
- C4-C5-C6: 121.0
- C5-C6-C7: 120.2
- C5-C6-C16: 118.1
- C7-C6-C16: 121.7
- C6-C7-C8: 130.9
- C6-C7-N15: 121.9
- C8-C7-N15: 107.3
- C7-C8-C9: 107.9
- C8-C9-C10: 106.8

COc1ccc(-c2ccc(C(F)(F)F)cc2)[nH]1:

bond: length (Å)
- C1-O2: 1.419
- O2-C3: 1.344
- C3:C4: 1.375
- C4:C5: 1.425
- C5:C6: 1.376
- C6-C7: 1.453
- C7:C8: 1.399
- C8:C9: 1.389
- C9:C10: 1.388
- C10-C11: 1.497
- C11-F12: 1.337
- C11-F13: 1.343
- C11-F14: 1.339
- C10:C15: 1.393
- C15:C16: 1.383
- C6:N17: 1.385
- N17:C3: 1.359
- C16:C7: 1.402
- C1-H18: 1.084
- C1-H19: 1.090
- C1-H20: 1.091
- C4-H21: 1.074
- C5-H22: 1.076
- C8-H23: 1.082
- C9-H24: 1.080
- C15-H25: 1.081
- C16-H26: 1.081
- N17-H27: 1.003

angle: value (degrees)
- C1-O2-C3: 113.5
- O2-C3-C4: 133.4
- O2-C3-N17: 117.3
- C4-C3-N17: 109.2
- C3-C4-C5: 106.0
- C4-C5-C6: 108.5
- C5-C6-C7: 131.0
- C5-C6-N17: 106.8
- C7-C6-N17: 122.2
- C6-C7-C8: 121.7
- C6-C7-C16: 120.1
- C8-C7-C16: 118.2
- C7-C8-C9: 121.0
- C8-C9-C10: 119.9

COc1ccc(-c2ccc(CC(=O)O)[nH]2)cc1:

bond: length (Å)
- C1-O2: 1.413
- O2-C3: 1.360
- C3:C4: 1.395
- C4:C5: 1.383
- C5:C6: 1.401
- C6-C7: 1.460
- C7:C8: 1.379
- C8:C9: 1.420
- C9:C10: 1.375
- C10-C11: 1.492
- C11-C12: 1.506
- C12=O13: 1.206
- C12-O14: 1.343
- C10:N15: 1.369
- C6:C16: 1.393
- C16:C17: 1.392
- C17:C3: 1.392
- N15:C7: 1.373
- C1-H18: 1.091
- C1-H19: 1.091
- C1-H20: 1.085
- C4-H21: 1.081
- C5-H22: 1.082
- C8-H23: 1.076
- C9-H24: 1.077
- C11-H25: 1.095
- C11-H26: 1.086
- O14-H27: 0.966
- N15-H28: 1.006
- C16-H29: 1.081
- C17-H30: 1.079

angle: value (degrees)
- C1-O2-C3: 116.8
- O2-C3-C4: 115.9
- O2-C3-C17: 124.5
- C4-C3-C17: 119.6
- C3-C4-C5: 120.2
- C4-C5-C6: 121.2
- C5-C6-C7: 121.5
- C5-C6-C16: 117.9
- C7-C6-C16: 120.6
- C6-C7-C8: 130.9
- C6-C7-N15: 121.9
- C8-C7-N15: 107.2
- C7-C8-C9: 107.6
- C8-C9-C10: 107.3